**Effects of one substituent, calculated (isolated molecules, 298.15 K, machine-learned potential, ±0.5 kcal/mol)**

Oxidation of the C(=O)-H group with hydrogen peroxide with OO

substituent   molecule                product                        reaction enthalpy (kcal/mol)
formyl        CC(C)(C)C(CC=O)CC=O     CC(C)(C)C(CC=O)CC(=O)O + O     -88.9
H             CC(CC=O)C(C)(C)C        CC(CC(=O)O)C(C)(C)C + O        -88.8
propynyl      CC#CCC(CC=O)C(C)(C)C    CC#CCC(CC(=O)O)C(C)(C)C + O    -88.8
chloromethyl  CC(C)(C)C(CC=O)CCCl     CC(C)(C)C(CCCl)CC(=O)O + O     -88.6
carboxy       CC(C)(C)C(CC=O)CC(=O)O  CC(C)(C)C(CC(=O)O)CC(=O)O + O  -88.5
allyl         C=CCCC(CC=O)C(C)(C)C    C=CCCC(CC(=O)O)C(C)(C)C + O    -88.3

Proton affinity

substituent     molecule                product                     proton affinity (kcal/mol)
bromo           CN(CBr)C(=O)CF          CN(CBr)C(=[OH+])CF          206.5
methylsulfonyl  CN(CS(C)(=O)=O)C(=O)CF  CN(CS(C)(=O)=O)C(=[OH+])CF  208.9
mercapto        CN(CS)C(=O)CF           CN(CS)C(=[OH+])CF           209.9
acetoxy         CC(=O)OCN(C)C(=O)CF     CC(=O)OCN(C)C(=[OH+])CF     215.1
acetyl          CC(=O)CN(C)C(=O)CF      CC(=O)CN(C)C(=[OH+])CF      215.3
ethyl           CCCN(C)C(=O)CF          CCCN(C)C(=[OH+])CF          217.1
hydroxymethyl   CN(CCO)C(=O)CF          CN(CCO)C(=[OH+])CF          218.2
tert-butyl      CN(CC(C)(C)C)C(=O)CF    CN(CC(C)(C)C)C(=[OH+])CF    218.3